# Computed acidities (isolated molecules, 298.15 K, from a machine-learned potential, ±0.4 kcal/mol)

## NC(=O)CC=CC=O

| ion formed | atom | deprotonation enthalpy (kcal/mol) |
| --- | --- | --- |
| NC(=O)[CH-]C=CC=O | C | 335.8 |
| [NH-]C(=O)CC=CC=O | N | 349.0 |

## NC(=O)CC=CCO

| ion formed | atom | deprotonation enthalpy (kcal/mol) |
| --- | --- | --- |
| [NH-]C(=O)CC=CCO | N | 348.2 |
| NC(=O)[CH-]C=CCO | C | 354.4 |

## NC(=O)CC=CCl

| ion formed | atom | deprotonation enthalpy (kcal/mol) |
| --- | --- | --- |
| NC(=O)[CH-]C=CCl | C | 352.0 |
| [NH-]C(=O)CC=CCl | N | 354.9 |

## NC(=O)CC=CO

| ion formed | atom | deprotonation enthalpy (kcal/mol) |
| --- | --- | --- |
| NC(=O)CC=C[O-] | O | 341.4 |
| [NH-]C(=O)CC=CO | N | 347.1 |
| NC(=O)[CH-]C=CO | C | 363.5 |